Heats of reaction (calculated, gas phase, 298.15 K, ±1.8 to 4 kJ/mol)

| reaction | type | reaction enthalpy (kJ/mol) |
| --- | --- | --- |
| C#CC(O)C(=O)OCO + C (methane) = C#CCO (hydroxymethylacetylene) + CC(=O)OCO | exchange of groups with methane | 7.6 |
| C#CC(O)C(=O)OCO = C#CC(=O)C(=O)OCO + [H][H] (hydrogen) | loss of hydrogen from the alcohol | 96.1 |
| C#CC(O)C(=O)OCO + ClCl (chlorine) = C#CC(O)C(=O)OC(O)Cl + Cl (hydrogen chloride) | chlorination of a saturated carbon | -121.6 |
| C#CC(O)C(=O)OCO + [H][H] (hydrogen) = C=CC(O)C(=O)OCO | hydrogenation of the C#C bond to C=C | -189.3 |
| C#CC(O)C(=O)OCO + ClCl (chlorine) = C#CC(O)(Cl)C(=O)OCO + Cl (hydrogen chloride) | chlorination of a saturated carbon | -115.6 |
| C#CC(O)C(=O)OCO + C (methane) = C#CC(C)O + O=COCO | exchange of groups with methane | 23.1 |
| C#CC(O)C(=O)OCO + O (water) = C#CC(O)C(=O)O + OCO | hydrolysis of the C(=O)-O bond | 15.0 |
| C#CC(O)C(=O)OCO = C#CC(O)C(=O)OC=O + [H][H] (hydrogen) | loss of hydrogen from the alcohol | 67.2 |
| COC1CCC(C)C1 + ClCl (chlorine) = COC1CC(C)C(Cl)C1 + Cl (hydrogen chloride) | chlorination of a saturated carbon | -133.3 |
| COC1CCC(C)C1 + ClCl (chlorine) = COC1(Cl)CCC(C)C1 + Cl (hydrogen chloride) | chlorination of a saturated carbon | -147.8 |
| C=C(C)COOC + [H][H] (hydrogen) = C=C(C)CO + CO (methanol) | reduction of the peroxide with hydrogen | -282.3 |
| C=C(C)COOC + [H][H] (hydrogen) = COOCC(C)C | hydrogenation of the C=C bond | -122.3 |
| C=C(C)COOC + Cl (hydrogen chloride) = COOCC(C)CCl | addition of hydrogen chloride to the C=C bond | -60.1 |
| C=C(C)COOC + O (water) = COOCC(C)(C)O | addition of water to the C=C bond | -61.5 |
| C=C(C)COOC + C=CC=C (1,3-butadiene) = COOCC1(C)CC=CCC1 | Diels-Alder reaction with 1,3-butadiene | -163.3 |
| C=C(C)COOC + ClCl (chlorine) = C=C(CCl)COOC + Cl (hydrogen chloride) | chlorination of a saturated carbon | -116.0 |
| C=C(C)COOC + Br (hydrogen bromide) = COOCC(C)(C)Br | addition of hydrogen bromide to the C=C bond | -81.2 |
| C=C(C)COOC + BrBr (bromine) = COOCC(C)(Br)CBr | addition of bromine to the C=C bond | -119.5 |
| COC(=O)c1csc(Cc2ccccc2)n1 + ClCl (chlorine) = COC(=O)c1nc(Cc2ccccc2)sc1Cl + Cl (hydrogen chloride) | chlorination of the aromatic ring | -92.2 |
| COC(=O)c1csc(Cc2ccccc2)n1 + C (methane) = COC=O (methyl formate) + Cc1csc(Cc2ccccc2)n1 | exchange of groups with methane | 26.8 |
| COC(=O)c1csc(Cc2ccccc2)n1 + ClCl (chlorine) = COC(=O)c1csc(C(Cl)c2ccccc2)n1 + Cl (hydrogen chloride) | chlorination of a saturated carbon | -109.9 |
| COC(=O)c1csc(Cc2ccccc2)n1 + O[N+](=O)[O-] (nitric acid) = COC(=O)c1csc(Cc2cccc([N+](=O)[O-])c2)n1 + O (water) | nitration of the aromatic ring with nitric acid | -126.9 |
| COC(=O)c1csc(Cc2ccccc2)n1 + O[N+](=O)[O-] (nitric acid) = COC(=O)c1nc(Cc2ccccc2)sc1[N+](=O)[O-] + O (water) | nitration of the aromatic ring with nitric acid | -79.4 |
| COC(=O)c1csc(Cc2ccccc2)n1 + O (water) = CO (methanol) + O=C(O)c1csc(Cc2ccccc2)n1 | hydrolysis of the C(=O)-O bond | 14.0 |
| COC(=O)c1csc(Cc2ccccc2)n1 + ClCl (chlorine) = O=C(OCCl)c1csc(Cc2ccccc2)n1 + Cl (hydrogen chloride) | chlorination of a saturated carbon | -116.8 |
| COC(=O)c1csc(Cc2ccccc2)n1 + ClCl (chlorine) = COC(=O)c1csc(Cc2ccc(Cl)cc2)n1 + Cl (hydrogen chloride) | chlorination of the aromatic ring | -122.1 |
| CC#Cc1ccc(CCl)cc1 + C (methane) = CC#Cc1ccc(C)cc1 + CCl (chloromethane) | exchange of groups with methane | 12.8 |
| CC#Cc1ccc(CCl)cc1 + C (methane) = C#Cc1ccc(CCl)cc1 + CC (ethane) | exchange of groups with methane | 31.0 |
| CC#Cc1ccc(CCl)cc1 + ClCl (chlorine) = CC#Cc1ccc(CCl)c(Cl)c1 + Cl (hydrogen chloride) | chlorination of the aromatic ring | -121.1 |
| CC#Cc1ccc(CCl)cc1 + O (water) = CC#Cc1ccc(CO)cc1 + Cl (hydrogen chloride) | exchange of chlorine for hydroxyl | 28.0 |
| CC#Cc1ccc(CCl)cc1 + [H][H] (hydrogen) = CC=Cc1ccc(CCl)cc1 | hydrogenation of the C#C bond to C=C | -163.0 |
| CC#Cc1ccc(CCl)cc1 + ClCl (chlorine) = ClCC#Cc1ccc(CCl)cc1 + Cl (hydrogen chloride) | chlorination of a saturated carbon | -100.0 |
| CC#Cc1ccc(CCl)cc1 + ClCl (chlorine) = CC#Cc1ccc(CCl)cc1Cl + Cl (hydrogen chloride) | chlorination of the aromatic ring | -119.1 |
| CC#Cc1ccc(CCl)cc1 + ClCl (chlorine) = CC#Cc1ccc(C(Cl)Cl)cc1 + Cl (hydrogen chloride) | chlorination of a saturated carbon | -108.9 |
| C=C(O)Cc1cccs1 + C (methane) = C=C(C)O + Cc1cccs1 (2-methylthiophene) | exchange of groups with methane | 7.2 |
| C=C(O)Cc1cccs1 + Cl (hydrogen chloride) = OC(CCl)Cc1cccs1 | addition of hydrogen chloride to the C=C bond | -47.5 |
| C=C(O)Cc1cccs1 + O[N+](=O)[O-] (nitric acid) = C=C(O)Cc1ccc([N+](=O)[O-])s1 + O (water) | nitration of the aromatic ring with nitric acid | -112.3 |
| C=C(O)Cc1cccs1 + O (water) = OCC(O)Cc1cccs1 | addition of water to the C=C bond | -27.5 |
| C=C(O)Cc1cccs1 + O[N+](=O)[O-] (nitric acid) = C=C(O)Cc1sccc1[N+](=O)[O-] + O (water) | nitration of the aromatic ring with nitric acid | -125.7 |
| C=C(O)Cc1cccs1 + Cl (hydrogen chloride) = CC(O)(Cl)Cc1cccs1 | addition of hydrogen chloride to the C=C bond | -75.8 |
| C=C(O)Cc1cccs1 + Br (hydrogen bromide) = OC(CBr)Cc1cccs1 | addition of hydrogen bromide to the C=C bond | -58.3 |
| C=C(O)Cc1cccs1 + O (water) = CC(O)(O)Cc1cccs1 | addition of water to the C=C bond | -76.5 |
| NC(C(=O)NCC1CO1)C1CCC1 + ClCl (chlorine) = NC(C(=O)NCC1(Cl)CO1)C1CCC1 + Cl (hydrogen chloride) | chlorination of a saturated carbon | -133.1 |
| NC(C(=O)NCC1CO1)C1CCC1 + O (water) = NC(C(=O)NCC(O)CO)C1CCC1 | opening of the epoxide with water | -93.3 |
| NC(C(=O)NCC1CO1)C1CCC1 + [H][H] (hydrogen) = CCC(C)C(N)C(=O)NCC1CO1 | opening of the four-membered ring with hydrogen | -138.3 |
| NC(C(=O)NCC1CO1)C1CCC1 + O (water) = NC(C(=O)O)C1CCC1 + NCC1CO1 (aminomethyloxirane) | hydrolysis of the C(=O)-N bond | 34.6 |
| NC(C(=O)NCC1CO1)C1CCC1 + C (methane) = CC1CO1 (methyloxirane) + CNC(=O)C(N)C1CCC1 | exchange of groups with methane | 18.1 |
| NC(C(=O)NCC1CO1)C1CCC1 + [H][H] (hydrogen) = CCCCC(N)C(=O)NCC1CO1 | opening of the four-membered ring with hydrogen | -137.6 |
| NC(C(=O)NCC1CO1)C1CCC1 + ClCl (chlorine) = NC(C(=O)NCC1CO1)C1CC(Cl)C1 + Cl (hydrogen chloride) | chlorination of a saturated carbon | -129.2 |
| NC(C(=O)NCC1CO1)C1CCC1 + C (methane) = CC1CCC1 (methylcyclobutane) + NCC(=O)NCC1CO1 | exchange of groups with methane | 24.3 |
| NC(=O)CC=CC(=O)CC=O + O (water) = N (ammonia) + O=CCC(=O)C=CCC(=O)O | hydrolysis of the C(=O)-N bond | 10.0 |
| NC(=O)CC=CC(=O)CC=O + CO (methanol) = COC(O)(C=CCC(N)=O)CC=O | addition of methanol to the carbonyl group | -31.2 |
| NC(=O)CC=CC(=O)CC=O + [H][H] (hydrogen) = NC(=O)CC=CC(O)CC=O | hydrogenation of the C=O bond | -58.2 |
| NC(=O)CC=CC(=O)CC=O + C#N (hydrogen cyanide) = N#CC(O)CC(=O)C=CCC(N)=O | addition of hydrogen cyanide to the carbonyl group | -61.7 |
| NC(=O)CC=CC(=O)CC=O + Cl (hydrogen chloride) = NC(=O)CCC(Cl)C(=O)CC=O | addition of hydrogen chloride to the C=C bond | -48.9 |
| NC(=O)CC=CC(=O)CC=O + [H][H] (hydrogen) = NC(=O)CC=CC(=O)CCO | hydrogenation of the C=O bond | -85.7 |
| NC(=O)CC=CC(=O)CC=O + NO (hydroxylamine) = NC(=O)CC=CC(CC=O)=NO + O (water) | oxime formation | -53.8 |
| NC(=O)CC=CC(=O)CC=O + O (water) = NC(=O)CCC(O)C(=O)CC=O | addition of water to the C=C bond | -47.2 |
| C#CC(C)=CBr + Br (hydrogen bromide) = C#CC(C)C(Br)Br | addition of hydrogen bromide to the C=C bond | -42.9 |
| C#CC(C)=CBr + BrBr (bromine) = C#CC(C)(Br)C(Br)Br | addition of bromine to the C=C bond | -76.8 |
| C#CC(C)=CBr + [H][H] (hydrogen) = C#CC(C)CBr | hydrogenation of the C=C bond | -114.5 |
| C#CC(C)=CBr + Cl (hydrogen chloride) = C#CC(C)C(Cl)Br | addition of hydrogen chloride to the C=C bond | -36.4 |
| C#CC(C)=CBr + C (methane) = C#C (acetylene) + CC(C)=CBr | exchange of groups with methane | 28.0 |
| C#CC(C)=CBr + Br (hydrogen bromide) = C#CC(C)(Br)CBr | addition of hydrogen bromide to the C=C bond | -55.7 |
| C#CC(C)=CBr + O (water) = C#CC(C)C(O)Br | addition of water to the C=C bond | -45.1 |
| C#CC(C)=CBr + C=CC=C (1,3-butadiene) = C#CC1(C)CC=CCC1Br | Diels-Alder reaction with 1,3-butadiene | -165.4 |
| OCc1ccc(Cl)o1 + C (methane) = CO (methanol) + Cc1ccc(Cl)o1 | exchange of groups with methane | 14.3 |
| OCc1ccc(Cl)o1 + ClCl (chlorine) = OCc1cc(Cl)c(Cl)o1 + Cl (hydrogen chloride) | chlorination of the aromatic ring | -106.2 |
| OCc1ccc(Cl)o1 + O[N+](=O)[O-] (nitric acid) = O=[N+]([O-])c1cc(Cl)oc1CO + O (water) | nitration of the aromatic ring with nitric acid | -116.4 |
| OCc1ccc(Cl)o1 + ClCl (chlorine) = OC(Cl)c1ccc(Cl)o1 + Cl (hydrogen chloride) | chlorination of a saturated carbon | -130.3 |
| OCc1ccc(Cl)o1 = O=Cc1ccc(Cl)o1 + [H][H] (hydrogen) | loss of hydrogen from the alcohol | 64.7 |
| OCc1ccc(Cl)o1 + ClCl (chlorine) = OCc1oc(Cl)cc1Cl + Cl (hydrogen chloride) | chlorination of the aromatic ring | -108.4 |
| OCc1ccc(Cl)o1 + O[N+](=O)[O-] (nitric acid) = O=[N+]([O-])c1cc(CO)oc1Cl + O (water) | nitration of the aromatic ring with nitric acid | -101.7 |
| CN(C)c1cccc(NCc2ccccc2)c1 + C (methane) = CNc1cccc(N(C)C)c1 + Cc1ccccc1 (toluene) | exchange of groups with methane | 20.8 |
| CN(C)c1cccc(NCc2ccccc2)c1 + ClCl (chlorine) = CN(C)c1cccc(NC(Cl)c2ccccc2)c1 + Cl (hydrogen chloride) | chlorination of a saturated carbon | -135.9 |
| CN(C)c1cccc(NCc2ccccc2)c1 + ClCl (chlorine) = CN(C)c1cccc(NCc2ccccc2Cl)c1 + Cl (hydrogen chloride) | chlorination of the aromatic ring | -126.4 |
| CN(C)c1cccc(NCc2ccccc2)c1 + ClCl (chlorine) = CN(C)c1cccc(NCc2ccc(Cl)cc2)c1 + Cl (hydrogen chloride) | chlorination of the aromatic ring | -123.9 |
| CN(C)c1cccc(NCc2ccccc2)c1 + O[N+](=O)[O-] (nitric acid) = CN(C)c1cc(NCc2ccccc2)cc([N+](=O)[O-])c1 + O (water) | nitration of the aromatic ring with nitric acid | -136.8 |
| CN(C)c1cccc(NCc2ccccc2)c1 + ClCl (chlorine) = CN(CCl)c1cccc(NCc2ccccc2)c1 + Cl (hydrogen chloride) | chlorination of a saturated carbon | -136.0 |
| CN(C)c1cccc(NCc2ccccc2)c1 + O[N+](=O)[O-] (nitric acid) = CN(C)c1cccc(NCc2ccccc2)c1[N+](=O)[O-] + O (water) | nitration of the aromatic ring with nitric acid | -109.1 |
| c1nc2c([nH]1)CCCC2 + O[N+](=O)[O-] (nitric acid) = O=[N+]([O-])c1nc2c([nH]1)CCCC2 + O (water) | nitration of the aromatic ring with nitric acid | -118.5 |
| c1nc2c([nH]1)CCCC2 + ClCl (chlorine) = ClC1CCc2[nH]cnc2C1 + Cl (hydrogen chloride) | chlorination of a saturated carbon | -131.9 |
| c1nc2c([nH]1)CCCC2 + ClCl (chlorine) = Clc1nc2c([nH]1)CCCC2 + Cl (hydrogen chloride) | chlorination of the aromatic ring | -116.9 |
| c1nc2c([nH]1)CCCC2 + ClCl (chlorine) = ClC1CCCc2nc[nH]c21 + Cl (hydrogen chloride) | chlorination of a saturated carbon | -131.0 |